Relaxed molecules, calculated positions (Å). Atoms in the order of the SMILES, hydrogens last

# CS/C(=C\OC(C)=O)C1CC1

atom x y z
C1 -1.919 -0.777 -2.395
S2 -0.347 -1.089 -1.571
C3 -0.393 0.089 -0.259
C4 0.742 0.403 0.371
O5 1.926 -0.177 -0.036
C6 3.055 0.192 0.626
C7 4.239 -0.532 0.064
O8 3.070 0.983 1.528
C9 -1.691 0.660 0.173
C10 -2.628 -0.185 0.995
C11 -1.939 0.997 1.617
H12 -1.952 0.225 -2.816
H13 -1.965 -1.501 -3.206
H14 -2.759 -0.936 -1.726
H15 0.810 1.084 1.203
H16 5.132 -0.232 0.600
H17 4.336 -0.304 -0.994
H18 4.085 -1.605 0.156
H19 -2.168 1.312 -0.546
H20 -2.272 -1.167 1.273
H21 -3.687 -0.113 0.795
H22 -1.152 0.796 2.327
H23 -2.528 1.876 1.824

# CC[C@@H]1CC[C@@H](O)C1=O

atom x y z
C1 -0.961 1.571 -2.134
C2 0.010 0.483 -1.701
C3 -0.387 -0.154 -0.376
C4 -0.349 0.760 0.859
C5 -0.008 -0.176 2.028
C6 1.051 -1.079 1.417
O7 1.298 -2.274 2.100
C8 0.514 -1.310 0.017
O9 0.739 -2.312 -0.622
H10 -0.665 2.004 -3.088
H11 -1.004 2.376 -1.401
H12 -1.968 1.168 -2.245
H13 0.068 -0.298 -2.460
H14 1.015 0.903 -1.602
H15 -1.388 -0.588 -0.479
H16 -1.280 1.299 1.014
H17 0.443 1.504 0.736
H18 0.340 0.348 2.915
H19 -0.872 -0.783 2.301
H20 1.977 -0.494 1.300
H21 1.427 -2.950 1.423

# CC(C)(C)C/C(O)=C/[N+](=O)[O-]

atom x y z
C1 -0.671 -1.910 -0.028
C2 -0.978 -0.475 -0.448
C3 -1.980 -0.493 -1.601
C4 -1.573 0.291 0.730
C5 0.287 0.243 -0.971
C6 1.406 0.371 0.009
O7 2.131 -0.725 0.171
C8 1.632 1.538 0.662
N9 2.677 1.689 1.607
O10 2.810 2.773 2.151
O11 3.420 0.714 1.847
H12 -0.002 -1.944 0.829
H13 -0.202 -2.465 -0.841
H14 -1.597 -2.420 0.242
H15 -2.225 0.520 -1.923
H16 -1.578 -1.037 -2.456
H17 -2.904 -0.983 -1.292
H18 -1.799 1.323 0.456
H19 -2.500 -0.182 1.054
H20 -0.891 0.307 1.581
H21 0.002 1.242 -1.304
H22 0.671 -0.303 -1.835
H23 2.819 -0.499 0.840
H24 1.045 2.424 0.518

# CC#CCN=[N+]=[N-]

atom x y z
C1 1.805 -0.368 -1.583
C2 0.955 -0.133 -0.421
C3 0.260 0.062 0.544
C4 -0.650 0.288 1.664
N5 -1.950 0.866 1.256
N6 -2.451 0.319 0.270
N7 -2.997 -0.097 -0.632
H8 1.206 -0.399 -2.491
H9 2.329 -1.317 -1.488
H10 2.546 0.423 -1.687
H11 -0.229 1.003 2.365
H12 -0.822 -0.645 2.204

# CC(=O)CC[C@@H](N)[S@](C)=O

atom x y z
C1 -1.443 -2.990 -0.340
C2 -0.416 -1.924 -0.591
O3 0.745 -2.058 -0.263
C4 -0.900 -0.677 -1.307
C5 -0.020 0.537 -1.041
C6 -0.365 1.182 0.287
N7 -0.340 0.264 1.388
S8 0.647 2.702 0.614
C9 2.280 1.958 0.597
O10 0.352 3.008 2.041
H11 -2.113 -2.639 0.446
H12 -2.046 -3.161 -1.231
H13 -0.962 -3.910 -0.024
H14 -1.939 -0.485 -1.034
H15 -0.899 -0.924 -2.374
H16 1.018 0.206 -1.046
H17 -0.141 1.276 -1.834
H18 -1.365 1.621 0.236
H19 0.518 -0.272 1.406
H20 -0.425 0.782 2.257
H21 2.950 2.715 0.998
H22 2.295 1.079 1.237
H23 2.569 1.712 -0.422

# NC(=O)[C@@H]1C[C@H]1C(F)(F)F

atom x y z
N1 -0.591 -1.421 -2.243
C2 -0.232 -0.254 -1.653
O3 0.213 0.691 -2.278
C4 -0.436 -0.197 -0.175
C5 -0.809 1.144 0.402
C6 0.572 0.621 0.585
C7 1.008 0.137 1.923
F8 1.965 -0.793 1.825
F9 0.000 -0.411 2.617
F10 1.503 1.132 2.667
H11 -0.892 -2.212 -1.707
H12 -0.438 -1.522 -3.229
H13 -0.832 -1.073 0.317
H14 -0.922 1.949 -0.306
H15 -1.470 1.140 1.255
H16 1.360 1.071 0.000

# NCCC(=S)c1cccs1

atom x y z
N1 -1.438 -0.079 1.636
C2 -1.975 -1.069 0.703
C3 -1.419 -0.855 -0.705
C4 0.057 -1.162 -0.778
S5 0.569 -2.709 -0.952
C6 0.989 -0.062 -0.648
C7 0.717 1.270 -0.390
C8 1.883 2.061 -0.307
C9 3.021 1.322 -0.509
S10 2.690 -0.328 -0.786
H11 -0.453 -0.247 1.797
H12 -1.895 -0.167 2.532
H13 -3.056 -0.938 0.663
H14 -1.773 -2.105 0.993
H15 -1.626 0.168 -1.018
H16 -1.930 -1.538 -1.381
H17 -0.282 1.644 -0.235
H18 1.886 3.121 -0.108
H19 4.039 1.673 -0.510

# COc1ccc(C/C(O)=C/CC(=O)O)cc1

atom x y z
C1 2.342 -4.267 1.532
O2 1.006 -3.814 1.620
C3 0.632 -2.831 0.759
C4 -0.694 -2.408 0.859
C5 -1.168 -1.414 0.020
C6 -0.342 -0.817 -0.935
C7 -0.854 0.285 -1.818
C8 -0.690 1.669 -1.260
O9 -1.074 2.600 -2.179
C10 -0.213 1.961 -0.044
C11 0.026 3.365 0.455
C12 -1.255 4.014 0.901
O13 -1.654 4.142 2.024
O14 -1.976 4.444 -0.174
C15 0.975 -1.249 -1.021
C16 1.472 -2.249 -0.186
H17 2.445 -5.044 2.282
H18 2.554 -4.684 0.546
H19 3.047 -3.461 1.744
H20 -1.332 -2.873 1.596
H21 -2.198 -1.093 0.108
H22 -1.915 0.137 -2.034
H23 -0.343 0.267 -2.784
H24 -1.309 3.419 -1.728
H25 0.028 1.142 0.616
H26 0.466 3.979 -0.333
H27 0.700 3.350 1.305
H28 -2.808 4.794 0.167
H29 1.635 -0.801 -1.752
H30 2.501 -2.560 -0.286